## Conformers (calculated, gas phase, atoms numbered as in the SMILES, hydrogens last, ±0.004 eV)

### Cc1cc(C2CC2)c(S(C)(=O)=O)o1

| conformer | shape | relative energy (eV) |
| --- | --- | --- |
| 1 | C3-C4-C5-C6 34°; C4-C8-S9-C10 -108° | 0.000 |
| 2 | C3-C4-C5-C6 130°; C4-C8-S9-C10 -60° | 0.152 |

### Clc1snc2c1CC[C@H]2CNc1cccc2ncccc12

| conformer | shape | relative energy (eV) |
| --- | --- | --- |
| 1 | C8-C9-C10-N11 179°; C9-C10-N11-C12 -179°; C10-N11-C12-C13 -12°; hydrogen bond N11-H···N4 2.18 Å | 0.000 |
| 2 | C8-C9-C10-N11 176°; C9-C10-N11-C12 -175°; C10-N11-C12-C13 -13°; hydrogen bond N11-H···N4 2.25 Å | 0.013 |
| 3 | C8-C9-C10-N11 174°; C9-C10-N11-C12 -174°; C10-N11-C12-C13 -16°; hydrogen bond N11-H···N4 2.24 Å | 0.014 |
| 4 | C8-C9-C10-N11 68°; C9-C10-N11-C12 -174°; C10-N11-C12-C13 9° | 0.058 |
| 5 | C8-C9-C10-N11 60°; C9-C10-N11-C12 -174°; C10-N11-C12-C13 10° | 0.075 |

### CN[C@H]1CCS[C@H](S(=O)(=O)COC(=O)c2cnc[nH]2)C1

| conformer | shape | relative energy (eV) |
| --- | --- | --- |
| 1 | C1-N2-C3-C4 -67°; S6-C7-S8-O9 -62°; C7-S8-C11-O12 73°; S8-C11-O12-C13 112°; C11-O12-C13-O14 6°; N2 on C3 equatorial; S8 on C7 axial; hydrogen bond N19-H···N2 1.97 Å | 0.000 |
| 2 | C1-N2-C3-C4 -71°; S6-C7-S8-O9 -41°; C7-S8-C11-O12 -71°; S8-C11-O12-C13 99°; C11-O12-C13-O14 5°; N2 on C3 equatorial; S8 on C7 axial | 0.149 |
| 3 | C1-N2-C3-C4 71°; S6-C7-S8-O9 171°; C7-S8-C11-O12 169°; S8-C11-O12-C13 161°; C11-O12-C13-O14 2°; N2 on C3 equatorial; S8 on C7 axial | 0.212 |
| 4 | C1-N2-C3-C4 170°; S6-C7-S8-O9 174°; C7-S8-C11-O12 -179°; S8-C11-O12-C13 108°; C11-O12-C13-O14 12°; N2 on C3 axial; S8 on C7 equatorial | 0.261 |
| 5 | C1-N2-C3-C4 -51°; S6-C7-S8-O9 171°; C7-S8-C11-O12 173°; S8-C11-O12-C13 -175°; C11-O12-C13-O14 0°; N2 on C3 equatorial; S8 on C7 axial | 0.298 |

### CN[C@H]1CCS[C@@H](S(=O)(=O)COC(=O)c2cnc[nH]2)C1

| conformer | shape | relative energy (eV) |
| --- | --- | --- |
| 1 | C1-N2-C3-C4 166°; S6-C7-S8-O9 -176°; C7-S8-C11-O12 -59°; S8-C11-O12-C13 -101°; C11-O12-C13-O14 -9°; N2 on C3 equatorial; S8 on C7 equatorial | 0.000 |
| 2 | C1-N2-C3-C4 169°; S6-C7-S8-O9 -178°; C7-S8-C11-O12 170°; S8-C11-O12-C13 -103°; C11-O12-C13-O14 -12°; N2 on C3 axial; S8 on C7 axial; hydrogen bond N2-H···O10 2.11 Å | 0.034 |
| 3 | C1-N2-C3-C4 60°; S6-C7-S8-O9 -169°; C7-S8-C11-O12 -91°; S8-C11-O12-C13 85°; C11-O12-C13-O14 2° | 0.095 |
| 4 | C1-N2-C3-C4 -77°; S6-C7-S8-O9 -169°; C7-S8-C11-O12 -57°; S8-C11-O12-C13 -100°; C11-O12-C13-O14 -8° | 0.101 |
| 5 | C1-N2-C3-C4 159°; S6-C7-S8-O9 -63°; C7-S8-C11-O12 58°; S8-C11-O12-C13 169°; C11-O12-C13-O14 -2° | 0.132 |

### C=C(NC(C)=O)c1c[nH]nn1

| conformer | shape | relative energy (eV) |
| --- | --- | --- |
| 1 | C1-C2-N3-C4 -1°; C2-N3-C4-C5 -177°; C1-C2-C7-C8 -1°; hydrogen bond N3-H···N11 2.15 Å | 0.000 |
| 2 | C1-C2-N3-C4 -130°; C2-N3-C4-C5 170°; C1-C2-C7-C8 -178° | 0.200 |
| 3 | C1-C2-N3-C4 0°; C2-N3-C4-C5 -1°; C1-C2-C7-C8 0°; hydrogen bond N3-H···N11 2.13 Å | 0.205 |
| 4 | C1-C2-N3-C4 -14°; C2-N3-C4-C5 -179°; C1-C2-C7-C8 157° | 0.211 |
| 5 | C1-C2-N3-C4 -44°; C2-N3-C4-C5 -5°; C1-C2-C7-C8 164° | 0.223 |

### NC[C@H]1CC[C@H](C(=O)Nc2cnc(C(F)(F)F)nc2)C1

| conformer | shape | relative energy (eV) |
| --- | --- | --- |
| 1 | H21-N1-C2-C3 -177°; N1-C2-C3-C4 63°; C5-C6-C7-O8 -95°; C6-C7-N9-C10 -174°; C7-N9-C10-C11 -2° | 0.000 |
| 2 | H21-N1-C2-C3 -58°; N1-C2-C3-C4 -180°; C5-C6-C7-O8 -93°; C6-C7-N9-C10 -174°; C7-N9-C10-C11 0° | 0.008 |
| 3 | H21-N1-C2-C3 -67°; N1-C2-C3-C4 63°; C5-C6-C7-O8 -72°; C6-C7-N9-C10 -177°; C7-N9-C10-C11 -180° | 0.010 |
| 4 | H21-N1-C2-C3 -59°; N1-C2-C3-C4 64°; C5-C6-C7-O8 -97°; C6-C7-N9-C10 -173°; C7-N9-C10-C11 -10° | 0.015 |
| 5 | H21-N1-C2-C3 65°; N1-C2-C3-C4 62°; C5-C6-C7-O8 -80°; C6-C7-N9-C10 -175°; C7-N9-C10-C11 1° | 0.019 |